**Geometry (calculated, isolated molecules, Å, at the energy minimum)**

COO[C@@H]1C[C@H](c2ccccc2)CO1, C11H14O3

Rotational constants (GHz): 1.588, 0.366, 0.332

28
C11H14O3
H -2.2826 -0.3273 0.4524
H -1.6951 1.8611 -0.2735
C -1.2066 -0.2045 0.3303
O -0.8001 1.7558 1.5564
H -2.0349 -2.8534 -3.4166
C 0.9934 -1.8052 -2.3254
H 2.8468 2.5728 1.0546
C -0.9060 1.2950 0.2136
C -1.6984 -1.6377 -1.6805
C -0.7645 -0.9963 -0.8703
H 0.3706 -1.1988 1.4970
C 0.5887 -1.0864 -1.2084
C -1.2961 -2.3600 -2.8006
H -0.2968 0.9121 3.3134
C -0.5058 -0.5747 1.6560
H 1.2122 3.2970 1.1728
H 1.3304 -0.5952 -0.5899
O 1.3018 0.8550 2.0416
H 2.5138 3.8289 2.2728
C 0.0513 -2.4461 -3.1255
H -1.1787 -1.1001 2.3286
H -2.7498 -1.5732 -1.4308
H 0.3669 -3.0084 -3.9927
C -0.0925 0.7697 2.2560
H 0.0351 1.4561 -0.3194
O 1.7574 2.0465 2.7322
C 2.0953 2.9850 1.7278
H 2.0441 -1.8677 -2.5719

C1CSCC[C@@H]2CSNCC[C@H]2C1, C10H19NS2

Rotational constants (GHz): 1.168, 0.387, 0.309

32
C10H19NS2
H -2.4580 0.0086 1.2272
H -1.3534 1.4084 -1.2530
H 3.8534 1.3139 -0.4054
H 0.0830 0.8233 1.3599
C 0.0555 0.8404 0.2647
H -0.7151 -1.2159 1.5538
C -0.0995 -1.6557 0.7707
H 1.3025 1.8191 -1.2352
C 2.2869 2.1089 0.6737
C -0.8763 -2.7913 0.1145
H -2.1976 -0.8012 -1.6408
C -2.5409 0.3500 0.1954
S 3.0495 -0.4741 0.7026
C 1.0286 1.9415 -0.1828
H 2.0065 2.0644 1.7278
H -0.4669 -3.0213 -0.8714
H 2.7105 3.0989 0.4932
H 0.7778 -2.0636 1.2792
H -0.1731 -0.7250 -1.1678
C -1.3592 1.2562 -0.1671
H -3.8390 -0.8406 -1.0596
H -0.8163 -3.7016 0.7111
H -3.4348 0.9753 0.1635
C -2.7992 -0.8553 -0.7334
C 1.8376 -0.8496 -0.5927
S -2.6594 -2.5091 -0.0133
H 0.4919 2.8926 -0.1244
H -1.5535 2.2380 0.2710
H 2.1469 -0.3002 -1.4829
N 3.3737 1.1616 0.4712
H 1.9619 -1.9121 -0.8188
C 0.3761 -0.5846 -0.2311

C=C[C@@H](S/C=C/c1ccco1)c1ccccc1, C15H14OS

Rotational constants (GHz): 1.319, 0.158, 0.150

31
C15H14OS
C -2.2559 -4.3407 1.8556
H 0.7585 -5.5713 2.3233
C -1.3763 -3.3391 1.5661
C -0.1781 -5.0784 2.1418
C 0.1568 4.6978 -0.6989
H -0.1239 4.0587 -4.0124
H 0.1512 5.5199 0.0029
C -1.5793 -1.9805 1.1296
C 0.1578 2.5765 -2.4889
H 0.4204 0.2239 -1.4815
H 2.0472 1.3847 0.8586
H 0.4257 3.2135 0.8250
H -1.8192 -6.4469 2.5286
C 0.0010 3.8780 -2.9540
H -0.1225 5.9534 -2.4188
C 0.5073 0.9109 -0.6395
C 1.8194 0.7035 0.0469
C 0.3208 2.3252 -1.1289
C 2.6741 -0.2645 -0.2816
O -0.0980 -3.7816 1.7392
S -0.8867 0.5589 0.5033
H 3.6122 -0.3858 0.2398
H 0.4539 -1.4162 0.9742
C -0.5827 -1.1164 0.8787
H 0.1541 1.7493 -3.1868
C 0.0007 4.9417 -2.0597
C 0.3164 3.3978 -0.2356
H -3.3280 -4.2695 1.8059
H -2.6113 -1.6728 1.0208
C -1.4708 -5.4743 2.2315
H 2.4550 -0.9555 -1.0853

CCc1c(O)ncc(NC(C)=O)c1O, C9H12N2O3

Rotational constants (GHz): 1.332, 0.439, 0.349

26
C9H12N2O3
H 0.2663 -3.5224 3.5825
H -0.0150 1.9037 -3.4052
C -1.7827 0.4638 0.9574
C 0.9621 1.5577 -3.0701
H 0.9943 0.4732 -3.1654
O 1.4398 -0.5464 -0.4160
C 0.1777 1.4093 -0.6924
H 1.7183 1.9812 -3.7297
N -1.9670 1.6580 0.3946
N -0.6853 -1.6358 1.3126
C -0.0038 -3.6144 2.5326
C 1.2113 1.9746 -1.6211
H -1.5990 -2.0298 1.4527
C 0.3391 0.1535 -0.1097
H 1.1956 3.0603 -1.5430
H -1.0571 -3.8716 2.4542
H -2.0459 3.6112 -0.6565
H -2.5738 0.1123 1.6105
O -1.1950 3.2986 -0.9836
H 1.6431 -1.1368 0.3450
C 0.3503 -2.3250 1.8431
C -0.6734 -0.3343 0.7398
O 1.5162 -1.9448 1.7735
H 0.5973 -4.4119 2.1038
C -1.0055 2.0903 -0.4060
H 2.1920 1.6253 -1.3035